# Computed bond dissociation enthalpies (isolated molecules, 298.15 K, machine-learned potential, ±0.4 kcal/mol)

## CC(=O)OCC(F)(F)F

bond: radicals formed, bond dissociation enthalpy (kcal/mol)
- C-O: CC([O])=O + [CH2]C(F)(F)F, 87.5
- C-C: [CH3] (methyl radical) + O=[C]OCC(F)(F)F, 96.2
- C-C: [CH2]OC(C)=O + F[C](F)F, 96.4
- C-H: [CH2]C(=O)OCC(F)(F)F + [H] (hydrogen atom), 98.9
- C-H: CC(=O)O[CH]C(F)(F)F + [H] (hydrogen atom), 99.8
- C-O: C[C]=O (acetyl radical) + [O]CC(F)(F)F, 99.9
- C-F: CC(=O)OC[C](F)F + [F] (fluorine atom), 126.9

## CC(=O)OCC(F)F

- C-O: CC([O])=O + [CH2]C(F)F, 88.5
- C-C: [CH2]OC(C)=O + F[CH]F, 92.8
- C-C: [CH3] (methyl radical) + O=[C]OCC(F)F, 96.2
- C-H: [CH2]C(=O)OCC(F)F + [H] (hydrogen atom), 98.6
- C-H: CC(=O)O[CH]C(F)F + [H] (hydrogen atom), 99.6
- C-O: C[C]=O (acetyl radical) + [O]CC(F)F, 100.2
- C-H: CC(=O)OC[C](F)F + [H] (hydrogen atom), 102.4
- C-F: CC(=O)OC[CH]F + [F] (fluorine atom), 119.5

## CC(=O)OCCN

- C-C: [CH2]OC(C)=O + [CH2]N, 82.8
- C-N: [CH2]COC(C)=O + [NH2] (amino radical), 87.1
- C-H: CC(=O)OC[CH]N + [H] (hydrogen atom), 89.7
- C-O: CC([O])=O + [CH2]CN, 89.9
- C-C: [CH3] (methyl radical) + NCCO[C]=O, 94.0
- C-H: [CH2]C(=O)OCCN + [H] (hydrogen atom), 98.5
- C-H: CC(=O)O[CH]CN + [H] (hydrogen atom), 99.6
- C-O: C[C]=O (acetyl radical) + NCC[O], 99.8
- N-H: CC(=O)OCC[NH] + [H] (hydrogen atom), 100.7

## CC(=O)OCF

- C-O: CC([O])=O + [CH2]F, 93.6
- C-O: C[C]=O (acetyl radical) + [O]CF, 94.7
- C-C: [CH3] (methyl radical) + O=[C]OCF, 94.8
- C-H: [CH2]C(=O)OCF + [H] (hydrogen atom), 98.6
- C-H: CC(=O)O[CH]F + [H] (hydrogen atom), 101.6
- C-F: [CH2]OC(C)=O + [F] (fluorine atom), 115.0

## CC(=O)OCN

- C-O: CC([O])=O + [CH2]N, 86.6
- C-N: [CH2]OC(C)=O + [NH2] (amino radical), 90.4
- C-C: [CH3] (methyl radical) + NCO[C]=O, 92.9
- C-H: CC(=O)O[CH]N + [H] (hydrogen atom), 96.4
- C-H: [CH2]C(=O)OCN + [H] (hydrogen atom), 98.5
- C-O: C[C]=O (acetyl radical) + NC[O], 99.0
- N-H: CC(=O)OC[NH] + [H] (hydrogen atom), 103.4

## CC(=O)OCP(C)C

- C-P: [CH2]OC(C)=O + C[P]C, 71.1
- C-P: C[P]COC(C)=O + [CH3] (methyl radical), 75.8
- C-O: CC([O])=O + [CH2]P(C)C, 82.1
- C-O: C[C]=O (acetyl radical) + CP(C)C[O], 92.2
- C-C: [CH3] (methyl radical) + CP(C)CO[C]=O, 93.8
- C-H: CC(=O)O[CH]P(C)C + [H] (hydrogen atom), 95.1
- C-H: [CH2]P(C)COC(C)=O + [H] (hydrogen atom), 97.7
- C-H: [CH2]C(=O)OCP(C)C + [H] (hydrogen atom), 98.4